Heats of reaction (computed, gas phase, 298.15 K, machine-learned potential, ±0.7 kcal/mol):

reaction: type, reaction enthalpy (kcal/mol)
CC=CC=NOc1ccccc1 + chlorine (ClCl) ⇌ CC=CC=NOc1ccccc1Cl + hydrogen chloride (Cl): chlorination of the aromatic ring, -27.7
CC=CC=NOc1ccccc1 + hydrogen bromide (Br) ⇌ CCC(Br)C=NOc1ccccc1: addition of hydrogen bromide to the C=C bond, -11.7